Computed geometry (gas phase, Å, at the energy minimum):

CS(=O)(=O)C(=O)/C=C/[C@H](O)C=O, C6H8O5S

20
C6H8O5S
H -0.1064 -1.1056 4.2656
C 0.1336 -0.1685 -2.5301
S 0.0214 -0.6748 2.0229
C 0.1388 -0.1794 -1.0320
O 0.6887 0.9891 -3.0661
O 0.9682 -1.7102 1.7185
H 0.6909 -1.0579 -2.8629
H -0.4589 0.6189 3.9336
C 0.5686 0.8620 1.1602
H 0.0300 1.3458 -3.6784
C 0.5535 0.8611 -0.3029
H -1.8457 -1.2232 -2.6387
H 1.2337 0.0286 3.9134
H -0.2119 -1.0913 -0.5633
O 0.9161 1.7877 1.8488
O -1.7692 0.4053 -3.8280
C 0.1960 -0.2175 3.7146
O -1.3702 -0.8761 1.7302
C -1.2885 -0.3601 -3.0309
H 0.9114 1.7659 -0.7746

Rotational constants (GHz): 1.747, 0.404, 0.371

CS(=O)(=O)C(=O)/C=C/[C@H](O)CC#N, C7H9NO4S

22
C7H9NO4S
C 0.3958 -0.3874 0.4212
H -0.5702 -1.9641 -0.5999
C 0.6491 -1.1095 1.7022
O -1.0274 -0.6942 -2.8423
N 0.4630 -1.6474 5.0657
O 1.4273 1.6275 -1.8814
C 0.2358 -1.0269 4.1168
C -0.5167 1.9912 -3.5853
C -0.4960 -0.2195 -1.8708
H 0.7470 0.6365 0.3873
O -0.8033 2.2755 -1.0048
H 0.3785 0.6805 2.9121
H -1.0882 -0.2818 2.6810
S -0.0046 1.5570 -1.9574
H 1.7310 -1.1242 1.8773
C -0.0142 -0.3342 2.8550
H -1.5900 1.8606 -3.6725
H 0.3933 -2.9019 2.3999
H 0.0169 1.3786 -4.3042
O 0.1410 -2.4166 1.6095
C -0.2275 -0.9390 -0.6243
H -0.2406 3.0389 -3.6850

Rotational constants (GHz): 1.728, 0.306, 0.279